## Electron affinities of radicals (calculated, isolated molecules, 298.15 K, ±2 kJ/mol)

{"radical": "FC(F)C1C[N]COC1", "anion": "FC(F)C1C[N-]COC1", "electron_affinity_kj_per_mol": 161}
{"radical": "COCS[CH]C(=O)OC", "anion": "COCS[CH-]C(=O)OC", "electron_affinity_kj_per_mol": 183}